## Enthalpies of homolysis (calculated, isolated molecules, 298.15 K, some bonds left out, ±0.6 kcal/mol)

### N#CC1(OC(=O)c2cnccn2)CCNC(F)O1

{"bond": "C-F", "radicals_formed": "N#CC1(OC(=O)c2cnccn2)CCN[CH]O1 + [F] (fluorine atom)", "enthalpy_of_homolysis_kcal_per_mol": 116.2}
{"bond": "C-H", "radicals_formed": "N#CC1(OC(=O)c2[c]nccn2)CCNC(F)O1 + [H] (hydrogen atom)", "enthalpy_of_homolysis_kcal_per_mol": 109.3}
{"bond": "C-C", "radicals_formed": "[C]#N + O=C(O[C]1CCNC(F)O1)c1cnccn1", "enthalpy_of_homolysis_kcal_per_mol": 109.2}
{"bond": "C-H", "radicals_formed": "N#CC1(OC(=O)c2cn[c]cn2)CCNC(F)O1 + [H] (hydrogen atom)", "enthalpy_of_homolysis_kcal_per_mol": 107.9}
{"bond": "C-H", "radicals_formed": "N#CC1(OC(=O)c2cnc[c]n2)CCNC(F)O1 + [H] (hydrogen atom)", "enthalpy_of_homolysis_kcal_per_mol": 107.9}
{"bond": "C-H", "radicals_formed": "N#CC1(OC(=O)c2cnccn2)[CH]CNC(F)O1 + [H] (hydrogen atom)", "enthalpy_of_homolysis_kcal_per_mol": 102.7}
{"bond": "N-H", "radicals_formed": "N#CC1(OC(=O)c2cnccn2)CC[N]C(F)O1 + [H] (hydrogen atom)", "enthalpy_of_homolysis_kcal_per_mol": 101.5}
{"bond": "C-H", "radicals_formed": "N#CC1(OC(=O)c2cnccn2)CCN[C](F)O1 + [H] (hydrogen atom)", "enthalpy_of_homolysis_kcal_per_mol": 100.8}
{"bond": "C-C", "radicals_formed": "N#CC1(O[C]=O)CCNC(F)O1 + [c]1cnccn1", "enthalpy_of_homolysis_kcal_per_mol": 98.7}
{"bond": "C-O", "radicals_formed": "N#CC1([O])CCNC(F)O1 + O=[C]c1cnccn1", "enthalpy_of_homolysis_kcal_per_mol": 97.4}
{"bond": "C-O", "radicals_formed": "N#C[C]1CCNC(F)O1 + [O]C(=O)c1cnccn1", "enthalpy_of_homolysis_kcal_per_mol": 76.7}

### CCC(C(=O)O)C(=O)NCC(N)=O

{"bond": "N-H", "radicals_formed": "CCC(C(=O)O)C(=O)NCC([NH])=O + [H] (hydrogen atom)", "enthalpy_of_homolysis_kcal_per_mol": 114.8}
{"bond": "O-H", "radicals_formed": "CCC(C([O])=O)C(=O)NCC(N)=O + [H] (hydrogen atom)", "enthalpy_of_homolysis_kcal_per_mol": 111.9}
{"bond": "C-O", "radicals_formed": "CCC([C]=O)C(=O)NCC(N)=O + [OH] (hydroxyl radical)", "enthalpy_of_homolysis_kcal_per_mol": 110.5}
{"bond": "N-H", "radicals_formed": "CCC(C(=O)O)C(=O)[N]CC(N)=O + [H] (hydrogen atom)", "enthalpy_of_homolysis_kcal_per_mol": 110.2}
{"bond": "C-N", "radicals_formed": "CCC(C(=O)O)C(=O)NC[C]=O + [NH2] (amino radical)", "enthalpy_of_homolysis_kcal_per_mol": 102.3}
{"bond": "C-H", "radicals_formed": "[CH2]CC(C(=O)O)C(=O)NCC(N)=O + [H] (hydrogen atom)", "enthalpy_of_homolysis_kcal_per_mol": 102.1}
{"bond": "C-H", "radicals_formed": "C[CH]C(C(=O)O)C(=O)NCC(N)=O + [H] (hydrogen atom)", "enthalpy_of_homolysis_kcal_per_mol": 99.8}
{"bond": "C-N", "radicals_formed": "CCC([C]=O)C(=O)O + [NH]CC(N)=O", "enthalpy_of_homolysis_kcal_per_mol": 99.1}
{"bond": "C-N", "radicals_formed": "CCC(C([NH])=O)C(=O)O + [CH2]C(N)=O", "enthalpy_of_homolysis_kcal_per_mol": 96.9}
{"bond": "C-C", "radicals_formed": "[CH3] (methyl radical) + [CH2]C(C(=O)O)C(=O)NCC(N)=O", "enthalpy_of_homolysis_kcal_per_mol": 91.7}
{"bond": "C-H", "radicals_formed": "CC[C](C(=O)O)C(=O)NCC(N)=O + [H] (hydrogen atom)", "enthalpy_of_homolysis_kcal_per_mol": 88.7}
{"bond": "C-H", "radicals_formed": "CCC(C(=O)O)C(=O)N[CH]C(N)=O + [H] (hydrogen atom)", "enthalpy_of_homolysis_kcal_per_mol": 88.2}
{"bond": "C-C", "radicals_formed": "CC[CH]C(=O)NCC(N)=O + O=[C]O", "enthalpy_of_homolysis_kcal_per_mol": 86.4}
{"bond": "C-C", "radicals_formed": "CC[CH]C(=O)O + NC(=O)CN[C]=O", "enthalpy_of_homolysis_kcal_per_mol": 82.7}
{"bond": "C-C", "radicals_formed": "[CH2]NC(=O)C(CC)C(=O)O + N[C]=O", "enthalpy_of_homolysis_kcal_per_mol": 82.4}
{"bond": "C-C", "radicals_formed": "[CH2]C (ethyl radical) + NC(=O)CNC(=O)[CH]C(=O)O", "enthalpy_of_homolysis_kcal_per_mol": 81.8}

### CC(C)(C)CC(=O)C=CCCN

{"bond": "C-H", "radicals_formed": "CC(C)(C)CC(=O)[C]=CCCN + [H] (hydrogen atom)", "enthalpy_of_homolysis_kcal_per_mol": 109.3}
{"bond": "C-H", "radicals_formed": "CC(C)(C)CC(=O)C=[C]CCN + [H] (hydrogen atom)", "enthalpy_of_homolysis_kcal_per_mol": 107.5}
{"bond": "C-H", "radicals_formed": "[CH2]C(C)(C)CC(=O)C=CCCN + [H] (hydrogen atom)", "enthalpy_of_homolysis_kcal_per_mol": 102.3}
{"bond": "C-C", "radicals_formed": "[CH]=CC(=O)CC(C)(C)C + [CH2]CN", "enthalpy_of_homolysis_kcal_per_mol": 102.0}
{"bond": "N-H", "radicals_formed": "CC(C)(C)CC(=O)C=CCC[NH] + [H] (hydrogen atom)", "enthalpy_of_homolysis_kcal_per_mol": 100.7}
{"bond": "C-C", "radicals_formed": "CC(C)(C)C[C]=O + [CH]=CCCN", "enthalpy_of_homolysis_kcal_per_mol": 95.5}
{"bond": "C-H", "radicals_formed": "CC(C)(C)CC(=O)C=CC[CH]N + [H] (hydrogen atom)", "enthalpy_of_homolysis_kcal_per_mol": 91.8}
{"bond": "C-H", "radicals_formed": "CC(C)(C)[CH]C(=O)C=CCCN + [H] (hydrogen atom)", "enthalpy_of_homolysis_kcal_per_mol": 91.7}
{"bond": "C-N", "radicals_formed": "[CH2]CC=CC(=O)CC(C)(C)C + [NH2] (amino radical)", "enthalpy_of_homolysis_kcal_per_mol": 86.9}
{"bond": "C-C", "radicals_formed": "[CH3] (methyl radical) + C[C](C)CC(=O)C=CCCN", "enthalpy_of_homolysis_kcal_per_mol": 86.5}
{"bond": "C-C", "radicals_formed": "[CH2]C(C)(C)C + NCCC=C[C]=O", "enthalpy_of_homolysis_kcal_per_mol": 82.9}
{"bond": "C-H", "radicals_formed": "CC(C)(C)CC(=O)C=C[CH]CN + [H] (hydrogen atom)", "enthalpy_of_homolysis_kcal_per_mol": 82.3}
{"bond": "C-C", "radicals_formed": "C[C](C)C (tert-butyl radical) + [CH2]C(=O)C=CCCN", "enthalpy_of_homolysis_kcal_per_mol": 80.8}
{"bond": "C-C", "radicals_formed": "[CH2]C=CC(=O)CC(C)(C)C + [CH2]N", "enthalpy_of_homolysis_kcal_per_mol": 65.4}

### C=CCC(N)(C#N)Cc1ccc(C)cc1

{"bond": "C-H", "radicals_formed": "C=CCC(N)(C#N)Cc1[c]cc(C)cc1 + [H] (hydrogen atom)", "enthalpy_of_homolysis_kcal_per_mol": 113.0}
{"bond": "C-C", "radicals_formed": "C=CC[C](N)Cc1ccc(C)cc1 + [C]#N", "enthalpy_of_homolysis_kcal_per_mol": 112.4}
{"bond": "C-H", "radicals_formed": "C=CCC(N)(C#N)Cc1c[c]c(C)cc1 + [H] (hydrogen atom)", "enthalpy_of_homolysis_kcal_per_mol": 111.9}
{"bond": "C-H", "radicals_formed": "[CH]=CCC(N)(C#N)Cc1ccc(C)cc1 + [H] (hydrogen atom)", "enthalpy_of_homolysis_kcal_per_mol": 111.1}
{"bond": "C-H", "radicals_formed": "C=[C]CC(N)(C#N)Cc1ccc(C)cc1 + [H] (hydrogen atom)", "enthalpy_of_homolysis_kcal_per_mol": 108.7}
{"bond": "C-C", "radicals_formed": "[CH2]C(N)(C#N)CC=C + Cc1cc[c]cc1", "enthalpy_of_homolysis_kcal_per_mol": 105.4}
{"bond": "N-H", "radicals_formed": "C=CCC([NH])(C#N)Cc1ccc(C)cc1 + [H] (hydrogen atom)", "enthalpy_of_homolysis_kcal_per_mol": 103.4}
{"bond": "C-C", "radicals_formed": "C=CCC(N)(C#N)Cc1cc[c]cc1 + [CH3] (methyl radical)", "enthalpy_of_homolysis_kcal_per_mol": 102.8}
{"bond": "C-C", "radicals_formed": "[CH]=C (vinyl radical) + [CH2]C(N)(C#N)Cc1ccc(C)cc1", "enthalpy_of_homolysis_kcal_per_mol": 102.4}
{"bond": "C-H", "radicals_formed": "C=CCC(N)(C#N)[CH]c1ccc(C)cc1 + [H] (hydrogen atom)", "enthalpy_of_homolysis_kcal_per_mol": 91.0}
{"bond": "C-H", "radicals_formed": "[CH2]c1ccc(CC(N)(C#N)CC=C)cc1 + [H] (hydrogen atom)", "enthalpy_of_homolysis_kcal_per_mol": 89.6}
{"bond": "C-H", "radicals_formed": "C=C[CH]C(N)(C#N)Cc1ccc(C)cc1 + [H] (hydrogen atom)", "enthalpy_of_homolysis_kcal_per_mol": 86.5}
{"bond": "C-N", "radicals_formed": "C=CC[C](C#N)Cc1ccc(C)cc1 + [NH2] (amino radical)", "enthalpy_of_homolysis_kcal_per_mol": 78.8}
{"bond": "C-C", "radicals_formed": "C=CC[C](N)C#N + [CH2]c1ccc(C)cc1", "enthalpy_of_homolysis_kcal_per_mol": 64.5}
{"bond": "C-C", "radicals_formed": "[CH2]C=C (allyl radical) + Cc1ccc(C[C](N)C#N)cc1", "enthalpy_of_homolysis_kcal_per_mol": 60.3}